**Calculated reaction enthalpies from bond strengths (isolated molecules, 298.15 K, bond dissociation enthalpies in kJ/mol, ±2 kJ/mol)**

COCNC(=O)c1cccc(C)c1 + S (hydrogen sulfide) → COCNC(=O)c1cccc(S)c1 + C (methane): ΔH 7 kJ/mol
  broken: C-C in COCNC(=O)c1cccc(C)c1 433, S-H in S (hydrogen sulfide) 380
  formed: C-S in COCNC(=O)c1cccc(S)c1 368, C-H in C (methane) 438